## Conformers (computed, gas phase, atoms numbered as in the SMILES, hydrogens last, machine-learned potential, ±0.1 kcal/mol)

### NC/N=C/C=C\[C@H]1CO1

conformer	shape	relative energy (kcal/mol)
1	H10-N1-C2-N3 60°; N1-C2-N3-C4 -123°; N3-C4-C5-C6 -179°; C5-C6-C7-C8 148°	0.00
2	H10-N1-C2-N3 56°; N1-C2-N3-C4 124°; N3-C4-C5-C6 -180°; C5-C6-C7-C8 -83°	0.77
3	H10-N1-C2-N3 59°; N1-C2-N3-C4 -124°; N3-C4-C5-C6 -20°; C5-C6-C7-C8 141°	1.18
4	H10-N1-C2-N3 172°; N1-C2-N3-C4 127°; N3-C4-C5-C6 -179°; C5-C6-C7-C8 -78°	3.21

### NC/N=C\C=C\[C@H]1CO1

conformer	shape	relative energy (kcal/mol)
1	H10-N1-C2-N3 -58°; N1-C2-N3-C4 -179°; N3-C4-C5-C6 179°; C5-C6-C7-C8 150°	0.00
2	H10-N1-C2-N3 60°; N1-C2-N3-C4 -174°; N3-C4-C5-C6 178°; C5-C6-C7-C8 149°	0.03
3	H10-N1-C2-N3 -59°; N1-C2-N3-C4 180°; N3-C4-C5-C6 -179°; C5-C6-C7-C8 -68°	0.29